**Vibrations (computed, isolated molecules, harmonic)**

C#C[C@@H]1CCC(=O)[C@H](Br)C1, C8H9BrO:

Vibrational wavenumbers, cm⁻¹: 64, 95, 120, 164, 197, 250, 287, 300, 387, 435, 502, 516, 549, 657, 657, 700, 716, 789, 833, 898, 946, 993, 1018, 1067, 1093, 1104, 1125, 1158, 1218, 1238, 1277, 1313, 1318, 1345, 1354, 1363, 1396, 1478, 1494, 1508, 1793, 2176, 3016, 3033, 3051, 3057, 3074, 3107, 3120, 3127, 3463
Zero-point energy: 4.088 eV
Entropy at 298.15 K (vibrations below 60 cm^-1 counted as 60): 416.8 J/(mol K)
Rotational constants (GHz): 1.586, 0.561, 0.433

C=C[C@@H](F)OC(=O)C[C@@H]1CO1, C7H9FO3:

Vibrational wavenumbers, cm⁻¹: 25, 49, 69, 76, 94, 136, 229, 260, 298, 372, 382, 425, 518, 598, 611, 696, 728, 840, 877, 900, 931, 968, 1002, 1004, 1011, 1021, 1079, 1087, 1133, 1154, 1167, 1182, 1197, 1236, 1296, 1316, 1368, 1394, 1411, 1456, 1461, 1474, 1540, 1706, 1818, 3064, 3104, 3108, 3116, 3155, 3167, 3189, 3214, 3263
Zero-point energy: 4.214 eV
Entropy at 298.15 K (vibrations below 60 cm^-1 counted as 60): 447.3 J/(mol K)
Rotational constants (GHz): 3.738, 0.431, 0.415

C=C[C@@H](F)OC(=O)C[C@H]1CO1, C7H9FO3:

Vibrational wavenumbers, cm⁻¹: 25, 42, 64, 80, 106, 120, 215, 258, 339, 372, 386, 424, 442, 572, 638, 696, 722, 841, 878, 898, 932, 954, 968, 1009, 1010, 1052, 1088, 1104, 1134, 1157, 1177, 1191, 1212, 1240, 1294, 1312, 1359, 1372, 1396, 1455, 1475, 1478, 1540, 1706, 1817, 3061, 3108, 3116, 3127, 3154, 3158, 3190, 3215, 3249
Zero-point energy: 4.211 eV
Entropy at 298.15 K (vibrations below 60 cm^-1 counted as 60): 448.3 J/(mol K)
Rotational constants (GHz): 3.250, 0.444, 0.427

C=C[P@@H]CC(F)(F)F, C4H6F3P:

Vibrational wavenumbers, cm⁻¹: 23, 56, 124, 172, 222, 318, 355, 384, 527, 538, 564, 628, 698, 718, 803, 858, 876, 960, 983, 1022, 1049, 1105, 1155, 1269, 1296, 1312, 1338, 1431, 1457, 1642, 2420, 3073, 3130, 3137, 3177, 3230
Zero-point energy: 2.607 eV
Entropy at 298.15 K (vibrations below 60 cm^-1 counted as 60): 391.4 J/(mol K)
Rotational constants (GHz): 3.256, 0.976, 0.888

C[C@@H](B(O)O)c1c(S(=O)(=O)N[C@@H]2CCCOCO2)nsc1C=O, C11H17BN2O7S2:

Vibrational wavenumbers, cm⁻¹: 18, 23, 31, 56, 68, 79, 89, 100, 113, 150, 156, 173, 185, 189, 205, 216, 228, 257, 272, 278, 306, 312, 336, 346, 362, 400, 406, 423, 455, 467, 482, 516, 537, 544, 556, 581, 596, 623, 635, 649, 680, 698, 706, 757, 791, 796, 856, 866, 896, 923, 936, 958, 977, 983, 1007, 1031, 1065, 1068, 1080, 1082, 1095, 1098, 1117, 1142, 1150, 1164, 1185, 1212, 1223, 1232, 1235, 1276, 1307, 1312, 1330, 1339, 1341, 1374, 1376, 1388, 1404, 1410, 1417, 1418, 1427, 1451, 1453, 1474, 1483, 1485, 1487, 1505, 1521, 1526, 1534, 1540, 1736, 2964, 2999, 3021, 3027, 3040, 3045, 3057, 3085, 3090, 3099, 3105, 3110, 3121, 3152, 3563, 3802, 3810
Zero-point energy: 8.358 eV
Entropy at 298.15 K (vibrations below 60 cm^-1 counted as 60): 658.9 J/(mol K)
Rotational constants (GHz): 0.329, 0.169, 0.151

C[C@@H](B(O)O)c1c(S(=O)(=O)N[C@H]2CCCOCO2)nsc1C=O, C11H17BN2O7S2:

Vibrational wavenumbers, cm⁻¹: 15, 21, 26, 58, 68, 69, 77, 92, 110, 127, 164, 171, 181, 198, 206, 217, 222, 242, 262, 269, 292, 313, 332, 344, 365, 381, 417, 420, 455, 467, 490, 492, 515, 534, 551, 583, 591, 612, 623, 676, 682, 688, 739, 744, 794, 829, 846, 860, 864, 908, 947, 950, 973, 994, 1010, 1021, 1043, 1057, 1086, 1095, 1103, 1106, 1111, 1118, 1147, 1175, 1179, 1184, 1233, 1235, 1243, 1272, 1297, 1314, 1322, 1335, 1367, 1378, 1380, 1400, 1401, 1406, 1408, 1412, 1418, 1427, 1442, 1459, 1474, 1476, 1488, 1503, 1507, 1514, 1534, 1546, 1728, 3024, 3027, 3035, 3038, 3042, 3042, 3068, 3080, 3081, 3093, 3097, 3110, 3113, 3147, 3584, 3740, 3842
Zero-point energy: 8.343 eV
Entropy at 298.15 K (vibrations below 60 cm^-1 counted as 60): 666.0 J/(mol K)
Rotational constants (GHz): 0.349, 0.152, 0.133